Electron affinities of radicals (computed, gas phase, 298.15 K, ±0.5 kcal/mol)

{"radical": "[CH2]C(=O)Cc1cccs1", "anion": "[CH2-]C(=O)Cc1cccs1", "electron_affinity_kcal_per_mol": 48.0}
{"radical": "CC(=O)[CH]c1cccs1", "anion": "CC(=O)[CH-]c1cccs1", "electron_affinity_kcal_per_mol": 42.1}
{"radical": "[CH2]S(=O)(=O)CC=CBr", "anion": "[CH2-]S(=O)(=O)CC=CBr", "electron_affinity_kcal_per_mol": 56.8}
{"radical": "CS(=O)(=O)[CH]C=CBr", "anion": "CS(=O)(=O)[CH-]C=CBr", "electron_affinity_kcal_per_mol": 55.1}
{"radical": "C=CN1CCN([NH])CC1", "anion": "C=CN1CCN([NH-])CC1", "electron_affinity_kcal_per_mol": 8.9}
{"radical": "[CH2]S(=O)(=O)CC(O)O", "anion": "[CH2-]S(=O)(=O)CC(O)O", "electron_affinity_kcal_per_mol": 64.2}
{"radical": "CS(=O)(=O)[CH]C(O)O", "anion": "CS(=O)(=O)[CH-]C(O)O", "electron_affinity_kcal_per_mol": 58.3}
{"radical": "CS(=O)(=O)CC([O])O", "anion": "CS(=O)(=O)CC([O-])O", "electron_affinity_kcal_per_mol": 75.4}
{"radical": "[CH2]S(=O)(=O)C=CC1CC1", "anion": "[CH2-]S(=O)(=O)C=CC1CC1", "electron_affinity_kcal_per_mol": 51.2}